# Enthalpies of isomers (calculated, isolated molecules, 298.15 K, from a machine-learned potential, ±0.9 kJ/mol)

## C6H10ClNO2S

isomer                             enthalpy above the lowest of these (kJ/mol)
O=[N+]([O-])[C@@H]1CCCCS[C@H]1Cl   0
O=[N+]([O-])[C@@H]1CCCCS[C@@H]1Cl  0

## C7H10O4S

isomer                   enthalpy above the lowest of these (kJ/mol)
CS/C(O)=C/C(=O)COC(C)=O  0
CS/C(O)=C\C(=O)COC(C)=O  49

## C6H13ClOSi

isomer                        enthalpy above the lowest of these (kJ/mol)
C[Si](C)(C)[C@@H](C=O)CCl     0
ClCCO[SiH2]C1CCC1             88
C[Si](C)(C)[C@@H]1O[C@H]1CCl  102